## Reaction energies, computed (gas phase, 298.15 K, machine-learned potential, ±3 kJ/mol)

reaction: type; ΔH (kJ/mol); Gibbs energy of reaction (kJ/mol)
- CC(C)C1CCC(O)CC1 + chlorine (ClCl) ⇌ CC(C)(Cl)C1CCC(O)CC1 + hydrogen chloride (Cl): chlorination of a saturated carbon; -139.9; -135.2
- CC(C)C1CCC(O)CC1 ⇌ CC(C)C1CC=CCC1 + water (O): loss of water; 43.4; -4.6
- CC(C)C1CCC(O)CC1 ⇌ CC(C)C1CCC(=O)CC1 + hydrogen ([H][H]): loss of hydrogen from the alcohol; 62.6; 25.2
- CC(C)C1CCC(O)CC1 + methane (C) ⇌ ethane (CC) + CCC1CCC(O)CC1: exchange of groups with methane; 12.6; 8.2